Reaction energies, computed (isolated molecules, 298.15 K, machine-learned potential, ±3 kJ/mol)

reaction	type	heat of reaction (kJ/mol)	ΔG (kJ/mol)
COc1c[nH]c2cc(C3CC3)ccc12 + ClCl (chlorine) → COc1c(Cl)[nH]c2cc(C3CC3)ccc12 + Cl (hydrogen chloride)	chlorination of the aromatic ring	-107	-107
CP(C)c1noc(C(F)(F)F)c1C(F)(F)F + ClCl (chlorine) → CP(CCl)c1noc(C(F)(F)F)c1C(F)(F)F + Cl (hydrogen chloride)	chlorination of a saturated carbon	-110	-105
CCC=CC(C)(C)C + Cl (hydrogen chloride) → CCCC(Cl)C(C)(C)C	addition of hydrogen chloride to the C=C bond	-62	-16
NCC1CN1 + ClCl (chlorine) → NCC1NC1Cl + Cl (hydrogen chloride)	chlorination of a saturated carbon	-127	-124
ClC1CCCC(c2ccccc2)C1 + O[N+](=O)[O-] (nitric acid) → O=[N+]([O-])c1ccc(C2CCCC(Cl)C2)cc1 + O (water)	nitration of the aromatic ring with nitric acid	-129	-122
CCCOP(=O)(O)OP(=O)(O)O + ClCl (chlorine) → CC(Cl)COP(=O)(O)OP(=O)(O)O + Cl (hydrogen chloride)	chlorination of a saturated carbon	-123	-117
C1CNCCC2SCC2C1 + ClCl (chlorine) → ClC12CCNCCCC1CS2 + Cl (hydrogen chloride)	chlorination of a saturated carbon	-135	-132
O=Cc1cccnc1[N+](=O)[O-] + ClCl (chlorine) → O=Cc1ccc(Cl)nc1[N+](=O)[O-] + Cl (hydrogen chloride)	chlorination of the aromatic ring	-121	-119